## Enthalpies of isomers, calculated (isolated molecules, 298.15 K)

### C9H11F3O (±2 kJ/mol)

isomer: ΔH relative to the lowest isomer listed (kJ/mol)
CC/C=C/C=C/C=C\OC(F)(F)F: 108.2
C=C[C@H]1C[C@@H](C(F)(F)F)CCC1=O: 0.0
O=C(/C=C/CC(F)(F)F)CC1CC1: 102.9
C=C(C)/C(=C/OC(F)(F)F)C1CC1: 156.8
C=CO[C@H](/C=C/C(F)(F)F)C(=C)C: 163.8
CC(C)(C)c1ccc(C(F)(F)F)o1: 8.6
C#C[C@H]1[C@@H](O)CCC[C@@H]1C(F)(F)F: 103.7
C#C[C@@H]1CC[C@@H](OC(F)(F)F)CC1: 103.9

### C6H9NO2S (±0.8 kJ/mol)

CC(=O)CCC(=O)/N=C/S: 6.2
CC(=O)CCC(=O)/N=C\S: 0.0